Heats of reaction (calculated, gas phase, 298.15 K, machine-learned potential, ±0.8 kcal/mol)

{"reaction": "COC(=O)c1cccc(NCC2CC2)c1 + ClCl (chlorine) ⇌ COC(=O)c1ccc(Cl)c(NCC2CC2)c1 + Cl (hydrogen chloride)", "type": "chlorination of the aromatic ring", "delta_h_kcal_per_mol": -30.8, "delta_g_kcal_per_mol": -30.2}
{"reaction": "COC(=O)c1cccc(NCC2CC2)c1 + O[N+](=O)[O-] (nitric acid) ⇌ COC(=O)c1cccc(NCC2CC2)c1[N+](=O)[O-] + O (water)", "type": "nitration of the aromatic ring with nitric acid", "delta_h_kcal_per_mol": -25.4, "delta_g_kcal_per_mol": -23.6}
{"reaction": "COC(=O)c1cccc(NCC2CC2)c1 + O[N+](=O)[O-] (nitric acid) ⇌ COC(=O)c1ccc([N+](=O)[O-])c(NCC2CC2)c1 + O (water)", "type": "nitration of the aromatic ring with nitric acid", "delta_h_kcal_per_mol": -31.8, "delta_g_kcal_per_mol": -30.2}
{"reaction": "COC(=O)c1cccc(NCC2CC2)c1 + C (methane) ⇌ CC1CC1 (methylcyclopropane) + CNc1cccc(C(=O)OC)c1", "type": "exchange of groups with methane", "delta_h_kcal_per_mol": 5.2, "delta_g_kcal_per_mol": 2.9}
{"reaction": "COC(=O)c1cccc(NCC2CC2)c1 + C (methane) ⇌ COC=O (methyl formate) + Cc1cccc(NCC2CC2)c1", "type": "exchange of groups with methane", "delta_h_kcal_per_mol": 10.5, "delta_g_kcal_per_mol": 7.5}
{"reaction": "COC(=O)c1cccc(NCC2CC2)c1 + [H][H] (hydrogen) ⇌ COC(=O)c1cccc(NCC(C)C)c1", "type": "opening of the three-membered ring with hydrogen", "delta_h_kcal_per_mol": -37.5, "delta_g_kcal_per_mol": -29.4}
{"reaction": "COC(=O)c1cccc(NCC2CC2)c1 + ClCl (chlorine) ⇌ O=C(OCCl)c1cccc(NCC2CC2)c1 + Cl (hydrogen chloride)", "type": "chlorination of a saturated carbon", "delta_h_kcal_per_mol": -27.0, "delta_g_kcal_per_mol": -26.4}
{"reaction": "COC(=O)c1cccc(NCC2CC2)c1 + ClCl (chlorine) ⇌ COC(=O)c1cccc(NCC2CC2Cl)c1 + Cl (hydrogen chloride)", "type": "chlorination of a saturated carbon", "delta_h_kcal_per_mol": -27.9, "delta_g_kcal_per_mol": -26.8}
{"reaction": "CC1CCC(C(C)CC(=O)O)C1 + C (methane) ⇌ CC1CCC(C)C1 + CCCC(=O)O", "type": "exchange of groups with methane", "delta_h_kcal_per_mol": 4.4, "delta_g_kcal_per_mol": 1.5}
{"reaction": "CC1CCC(C(C)CC(=O)O)C1 + ClCl (chlorine) ⇌ CC1CC(Cl)C(C(C)CC(=O)O)C1 + Cl (hydrogen chloride)", "type": "chlorination of a saturated carbon", "delta_h_kcal_per_mol": -31.5, "delta_g_kcal_per_mol": -30.6}
{"reaction": "CC1CCC(C(C)CC(=O)O)C1 + C (methane) ⇌ CCC(=O)O (propionic acid) + CCC1CCC(C)C1", "type": "exchange of groups with methane", "delta_h_kcal_per_mol": 4.3, "delta_g_kcal_per_mol": 1.2}
{"reaction": "CC1CCC(C(C)CC(=O)O)C1 + ClCl (chlorine) ⇌ CC1CCC(C(C)(Cl)CC(=O)O)C1 + Cl (hydrogen chloride)", "type": "chlorination of a saturated carbon", "delta_h_kcal_per_mol": -31.7, "delta_g_kcal_per_mol": -30.1}
{"reaction": "CC1CCC(C(C)CC(=O)O)C1 + CO (methanol) ⇌ COC(=O)CC(C)C1CCC(C)C1 + O (water)", "type": "esterification with methanol", "delta_h_kcal_per_mol": -4.8, "delta_g_kcal_per_mol": -3.5}
{"reaction": "CC1CCC(C(C)CC(=O)O)C1 ⇌ CC1CCC(C(C)C)C1 + O=C=O (carbon dioxide)", "type": "loss of carbon dioxide", "delta_h_kcal_per_mol": -6.3, "delta_g_kcal_per_mol": -17.1}
{"reaction": "CC1CCC(C(C)CC(=O)O)C1 + CN (methylamine) ⇌ CNC(=O)CC(C)C1CCC(C)C1 + O (water)", "type": "condensation of the acid with methylamine", "delta_h_kcal_per_mol": -6.1, "delta_g_kcal_per_mol": -5.4}